## Enthalpies of homolysis of C#CCCC(O)C(O)C(F)F, calculated (gas phase, 298.15 K, ±0.5 kcal/mol)

bond: radicals formed; enthalpy of homolysis (kcal/mol)
C-C: [C]#C + [CH2]CC(O)C(O)C(F)F; 125.8
C-C: C#C[CH2] + [CH2]C(O)C(O)C(F)F; 80.4
C-C: C#CC[CH2] + O[CH]C(O)C(F)F; 88.5
C-O: C#CCC[CH]C(O)C(F)F + hydroxyl radical ([OH]); 97.6
C-C: C#CCC[CH]O + O[CH]C(F)F; 85.7
C-O: C#CCCC(O)[CH]C(F)F + hydroxyl radical ([OH]); 98.6
C-C: C#CCCC(O)[CH]O + F[CH]F; 91.2
C-F: C#CCCC(O)C(O)[CH]F + fluorine atom ([F]); 121.5
C-H: [C]#CCCC(O)C(O)C(F)F + hydrogen atom ([H]); 133.2
C-H: C#C[CH]CC(O)C(O)C(F)F + hydrogen atom ([H]); 89.8
C-H: C#CC[CH]C(O)C(O)C(F)F + hydrogen atom ([H]); 101.9
C-H: C#CCC[C](O)C(O)C(F)F + hydrogen atom ([H]); 95.9
O-H: C#CCCC([O])C(O)C(F)F + hydrogen atom ([H]); 108.3
C-H: C#CCCC(O)[C](O)C(F)F + hydrogen atom ([H]); 96.5
O-H: C#CCCC(O)C([O])C(F)F + hydrogen atom ([H]); 110.0
C-H: C#CCCC(O)C(O)[C](F)F + hydrogen atom ([H]); 103.2